Isomers (calculated, gas phase, 298.15 K, from a machine-learned potential, ±0.3 kcal/mol)

**C13H20N4O4S**

isomer: ΔH relative to the lowest isomer listed (kcal/mol)
N[C@@H](/C(=N\O)S(=O)(=O)Nc1cccnc1)[C@@H]1CCCCOC1: 0.0
N[C@@H](/C(=N/O)S(=O)(=O)Nc1cccnc1)[C@H]1CCCCOC1: 2.4
N[C@@H](/C(=N\O)S(=O)(=O)Nc1cccnc1)[C@H]1CCCCOC1: 2.8
N[C@@H](/C(=N/O)S(=O)(=O)Nc1cccnc1)[C@@H]1CCCCOC1: 3.7

**C9H12O3**

CC#CCC(=O)/C=C(\O)COC: 0.0
CC#CCC(=O)/C=C(/O)COC: 5.8